**Computed geometry (gas phase, Å, at the energy minimum)**

25
C13H9ClN2
C -1.137 -2.660 0.390
C 0.973 4.056 -0.269
C -1.525 -0.332 0.673
C -1.978 -1.632 0.810
H 1.575 -3.775 -0.862
C -0.255 -4.515 -0.106
Cl 0.076 -6.166 -0.349
N 0.678 -3.581 -0.458
H 2.192 1.021 0.615
H 1.283 5.086 -0.370
C -0.739 2.365 -0.411
C 1.484 1.763 0.271
H -2.946 -1.853 1.234
C 0.589 -1.053 -0.284
H -2.149 0.484 1.011
C -0.340 3.689 -0.544
N -1.346 -4.036 0.400
H 1.551 -0.832 -0.725
C 0.125 -2.354 -0.142
C -0.258 -0.028 0.131
C 0.168 1.383 -0.002
H -1.053 4.433 -0.870
H -1.756 2.083 -0.648
C 1.884 3.088 0.140
H 2.904 3.365 0.365
SMILES: Clc1nc2ccc(-c3ccccc3)cc2[nH]1

17
C6H8N2O
C 0.153 -0.106 -2.008
H -1.285 -2.625 1.813
H 0.087 -1.107 -2.413
H 0.360 3.303 -0.490
H 0.701 -0.290 1.906
C 0.301 2.314 -0.925
C -0.385 -2.143 2.188
C 0.063 0.096 -0.616
C -0.204 -0.787 1.557
H -1.045 -0.125 1.758
N 0.135 1.290 -0.068
H 0.523 2.964 -2.959
N 0.316 0.904 -2.839
O -0.104 -0.998 0.141
H 0.467 -2.785 1.975
C 0.391 2.129 -2.287
H -0.475 -2.035 3.268
SMILES: CCOc1cnccn1

21
C8H11NSi
H 2.437 -2.267 0.502
H -0.695 2.602 1.432
C 1.375 -2.227 0.298
C -1.129 1.466 -0.306
N 0.708 -3.374 0.443
H -1.133 -4.275 0.284
C 0.789 -1.029 -0.094
H -2.088 0.064 -1.500
C -0.173 1.934 0.742
H 2.068 2.055 -0.867
C -1.275 -2.197 -0.232
C -1.299 0.221 -0.775
H 2.104 3.455 1.090
C -0.581 -0.992 -0.358
Si 1.252 2.918 0.011
H -1.772 2.233 -0.722
H 0.720 4.039 -0.788
H 1.405 -0.152 -0.226
H 0.224 1.105 1.329
H -2.337 -2.240 -0.437
C -0.600 -3.339 0.173
SMILES: [SiH3]C/C=C\c1ccncc1

13
C5H6ClN
C -1.091 -0.082 -0.002
H -1.056 -0.035 -2.113
N 1.670 -0.837 -1.976
C -1.626 0.106 -1.205
H 0.348 -1.433 0.806
C 0.337 -0.490 0.254
Cl 0.392 0.686 2.714
H 2.137 0.249 1.216
H -2.659 0.404 -1.303
H -1.682 0.062 0.893
H 1.052 1.525 0.622
C 1.101 0.545 1.088
C 1.077 -0.699 -0.994
SMILES: C=C[C@@H](C#N)CCl

23
C10H10N2O
H 0.347 -2.284 -0.805
C 0.193 -0.213 -0.129
C -1.553 -1.636 0.171
H 0.760 2.488 -0.212
H 2.930 3.472 -0.779
H -4.354 -1.234 0.435
H -4.845 -0.370 1.913
C -0.226 -1.509 -0.328
C 1.441 0.444 -0.466
C -4.028 -0.875 1.412
C 3.746 0.362 -1.145
C 2.813 2.396 -0.785
N -0.857 0.460 0.473
H -3.686 -1.718 2.014
C 2.571 -0.297 -0.826
H 4.624 -0.207 -1.423
C 1.587 1.834 -0.453
C -1.893 -0.397 0.663
N 3.893 1.692 -1.129
H -2.169 -2.516 0.161
H 2.539 -1.377 -0.845
O -2.993 0.085 1.267
H -0.842 1.401 0.818
SMILES: COc1ccc(-c2ccncc2)[nH]1

18
C6H8N2O2
C -0.324 2.522 0.710
H 0.141 1.408 2.415
H -0.877 -0.256 -1.445
H -1.484 2.089 2.382
C -0.170 -0.487 0.524
O 1.923 -1.873 -0.698
C -1.255 0.282 1.204
C -0.720 1.603 1.777
H 0.445 -0.941 -3.315
H -2.067 0.477 0.508
O 0.752 -0.941 1.371
H 1.898 -1.860 -3.157
C 1.030 -1.374 -1.395
H -1.638 -0.318 2.030
N 1.065 -1.482 -2.744
N -0.036 3.227 -0.160
C -0.105 -0.666 -0.814
H 1.423 -1.410 0.807
SMILES: N#CCC/C(O)=C/C(N)=O